Calculated bonds broken and formed (isolated molecules, 298.15 K, bond dissociation enthalpies in kJ/mol, ±2 kJ/mol)

CP(C)c1cnco1 + C (methane) → Cc1cnco1 + CPC; broken C-P in CP(C)c1cnco1 404.6, C-H in C (methane) 438.0; formed C-C in Cc1cnco1 480.2, P-H in CPC 335.3; ΔH 842.6 - 815.5 = 27.1 kJ/mol

O=C(O)N(O)c1cccs1 + CCl (chloromethane) → CON(C(=O)O)c1cccs1 + Cl (hydrogen chloride); broken O-H in O=C(O)N(O)c1cccs1 296.9, C-Cl in CCl (chloromethane) 349.7; formed O-C in CON(C(=O)O)c1cccs1 213.9, H-Cl in Cl (hydrogen chloride) 431.1; ΔH 646.6 - 645.0 = 1.6 kJ/mol

Cc1ccc(C=O)o1 + C (methane) → CC (ethane) + O=Cc1ccco1 (2-formylfuran); broken C-C in Cc1ccc(C=O)o1 474.9, C-H in C (methane) 438.0; formed C-C in CC (ethane) 376.5, C-H in O=Cc1ccco1 (2-formylfuran) 501.0; ΔH 912.9 - 877.5 = 35.4 kJ/mol